## Proton affinities (calculated, isolated molecules, 298.15 K, ±0.5 kcal/mol)

### C#Cc1ccc(N)cc1 ((4-aminophenyl)acetylene)

ion formed: atom, proton affinity (kcal/mol)
C#Cc1ccc([NH3+])cc1: N, 207.7

### C#Cc1ccc(OC)cc1 ((4-methoxyphenyl)acetylene)

C#Cc1ccc([OH+]C)cc1: O, 185.2